Electron affinities of radicals (computed, gas phase, 298.15 K, ±0.6 kcal/mol):

| radical | anion | electron affinity (kcal/mol) |
| --- | --- | --- |
| [S]N1CCN(C2CC2)CC1 | [S-]N1CCN(C2CC2)CC1 | 32.0 |
| O=[N+]([O-])C1C[N]CCCC(C=NO)C1 | O=[N+]([O-])C1C[N-]CCCC(C=NO)C1 | 37.2 |
| [O]N=CC1CCCNCC([N+](=O)[O-])C1 | O=[N+]([O-])C1CNCCCC(C=N[O-])C1 | 43.6 |